# Calculated reaction thermochemistry (gas phase, 298.15 K, ±0.8 kcal/mol)

reaction	type	ΔH (kcal/mol)	ΔG (kcal/mol)
COC(=O)C(O)=CC(=O)CP(C)C + Cl -> COC(=O)C(O)C(Cl)C(=O)CP(C)C	addition of hydrogen chloride to the C=C bond	0.4	10.8
COC(=O)C(O)=CC(=O)CP(C)C + Br -> COC(=O)C(O)C(Br)C(=O)CP(C)C	addition of hydrogen bromide to the C=C bond	-2.8	8.3
COC(=O)C(O)=CC(=O)CP(C)C + ClCl -> COC(=O)C(O)=CC(=O)CP(C)CCl + Cl	chlorination of a saturated carbon	-25.4	-24.7
COC(=O)C(O)=CC(=O)CP(C)C + Br -> COC(=O)C(O)(Br)CC(=O)CP(C)C	addition of hydrogen bromide to the C=C bond	-8.3	2.6